## Electron affinities of radicals (computed, isolated molecules, 298.15 K, machine-learned potential, ±2 kJ/mol)

radical	anion	electron affinity (kJ/mol)
C[Si](C)(C)[CH]C(=O)OC(=O)CC=O	C[Si](C)(C)[CH-]C(=O)OC(=O)CC=O	282
C[Si](C)(C)CC(=O)OC(=O)[CH]C=O	C[Si](C)(C)CC(=O)OC(=O)[CH-]C=O	321
[C]#Cc1coc(OC)n1	[C-]#Cc1coc(OC)n1	304